**Computed reaction energies (gas phase, 298.15 K, machine-learned potential, ±2 kJ/mol)**

reaction	ΔH (kJ/mol)
CC(C)C1COOC1 + methane, C = CC1COOC1 + propane, CCC	18